**Vibrations of COC(=O)CNC(=O)CCC(=O)O, C7H11NO5 (calculated, gas phase, harmonic)**

Vibrational wavenumbers, cm⁻¹: 30, 42, 54, 80, 87, 131, 149, 168, 203, 220, 276, 297, 366, 378, 458, 498, 507, 566, 616, 619, 653, 703, 723, 770, 825, 869, 909, 946, 1002, 1030, 1060, 1068, 1136, 1178, 1186, 1205, 1219, 1237, 1258, 1288, 1316, 1326, 1377, 1404, 1436, 1457, 1464, 1481, 1486, 1498, 1508, 1572, 1756, 1797, 1800, 3062, 3067, 3077, 3089, 3112, 3142, 3146, 3151, 3183, 3566, 3773
Zero-point energy: 5.211 eV
Entropy at 298.15 K (vibrations below 60 cm^-1 counted as 60): 491.1 J/(mol K)
Rotational constants (GHz): 1.115, 0.561, 0.448